Enthalpies of isomers of C12H10ClN (calculated, isolated molecules, 298.15 K, ±1 kJ/mol)

isomer: enthalpy above the lowest of these (kJ/mol)
C#CC/N=C/C=C/c1ccc(Cl)cc1: 0.0
C#CC/N=C\C=C\c1ccc(Cl)cc1: 10.9
C#CC/N=C/C=C\c1ccc(Cl)cc1: 12.5
C#CC/N=C\C=C/c1ccc(Cl)cc1: 24.3